Computed tautomeric equilibria (gas phase, 298.15 K, ±0.02 eV)

| tautomer A | tautomer B | ΔH (A to B) (eV) | ΔG (A to B) (eV) |
| --- | --- | --- | --- |
| CC#CNC(O)=N[N+](=O)[O-] | CC#CNC(=O)N[N+](=O)[O-] | -0.215 | -0.248 |
| CC#CN=C(O)N[N+](=O)[O-] | CC#CNC(=O)N[N+](=O)[O-] | -0.508 | -0.521 |
| CC#CN=C(O)N=c1cc[nH]cc1 | CC#CNC(=O)Nc1ccncc1 | -1.044 | -1.062 |
| CC#CN=C(O)Nc1ccncc1 | CC#CNC(=O)Nc1ccncc1 | -0.448 | -0.468 |
| CC#CNC(O)=Nc1ccncc1 | CC#CNC(=O)Nc1ccncc1 | -0.719 | -0.718 |
| CC#CNC(=O)N=c1cc[nH]cc1 | CC#CNC(=O)Nc1ccncc1 | -0.609 | -0.618 |
| C=C(O)CNC(=O)NC(C)(C)C | CC(=O)CNC(=O)NC(C)(C)C | -0.421 | -0.489 |
| C=C(O)CNC(O)=NC(C)(C)C | CC(=O)CNC(=O)NC(C)(C)C | -1.206 | -1.271 |
| C=C(O)CN=C(O)NC(C)(C)C | CC(=O)CNC(=O)NC(C)(C)C | -1.220 | -1.277 |
| CC(=O)CNC(O)=NC(C)(C)C | CC(=O)CNC(=O)NC(C)(C)C | -0.844 | -0.839 |